**Bond dissociation enthalpies of CN(C)N1CCC(C#N)CC1=O, calculated (isolated molecules, 298.15 K, ±2 kJ/mol)**

bond: radicals formed | bond dissociation enthalpy (kJ/mol)
C-C: CN(C)N1CC[CH]CC1=O + [C]#N | 495.6
C-H: CN(C)N1C[CH]C(C#N)CC1=O + hydrogen atom ([H]) | 421.2
C-H: CN(C)N1CCC(C#N)[CH]C1=O + hydrogen atom ([H]) | 401.5
C-H: [CH2]N(C)N1CCC(C#N)CC1=O + hydrogen atom ([H]) | 398.6
C-H: CN(C)N1[CH]CC(C#N)CC1=O + hydrogen atom ([H]) | 382.2
C-H: CN(C)N1CC[C](C#N)CC1=O + hydrogen atom ([H]) | 378.7
C-N: methyl radical ([CH3]) + C[N]N1CCC(C#N)CC1=O | 294.4
N-N: C[N]C + N#CC1CC[N]C(=O)C1 | 291.2